Computed reaction enthalpies from bond strengths (gas phase, 298.15 K, bond dissociation enthalpies in kcal/mol, ±0.6 kcal/mol)

O=C(Cc1ccccc1)CC1CC1 + hydrogen ([H][H]) → (2-oxopropyl)benzene (CC(=O)Cc1ccccc1) + cyclopropane (C1CC1): ΔH -7.6 kcal/mol
  broken: C-C in O=C(Cc1ccccc1)CC1CC1 93.2, H-H in hydrogen ([H][H]) 104.1
  formed: C-H in (2-oxopropyl)benzene (CC(=O)Cc1ccccc1) 96.2, C-H in cyclopropane (C1CC1) 108.7

O=C(Cc1ccccc1)Oc1ccccc1 + hydrogen sulfide (S) → O=C(CS)Oc1ccccc1 + benzene (c1ccccc1): ΔH 7.8 kcal/mol
  broken: C-C in O=C(Cc1ccccc1)Oc1ccccc1 98.6, S-H in hydrogen sulfide (S) 90.9
  formed: C-S in O=C(CS)Oc1ccccc1 69.1, C-H in benzene (c1ccccc1) 112.6

O=C(Cc1cccs1)C(F)F + chlorine (ClCl) → 2-chloromethylthiophene (ClCc1cccs1) + O=C(Cl)C(F)F: ΔH -22.5 kcal/mol
  broken: C-C in O=C(Cc1cccs1)C(F)F 70.9, Cl-Cl in chlorine (ClCl) 57.8
  formed: C-Cl in 2-chloromethylthiophene (ClCc1cccs1) 68.3, C-Cl in O=C(Cl)C(F)F 82.9

O=C(Cc1ccncc1)Oc1ccccc1 + ammonia (N) → NOc1ccccc1 + O=CCc1ccncc1: ΔH 58.6 kcal/mol
  broken: O-C in O=C(Cc1ccncc1)Oc1ccccc1 76.4, N-H in ammonia (N) 107.2
  formed: O-N in NOc1ccccc1 35.7, C-H in O=CCc1ccncc1 89.3

O=C(Cl)CC1CC1 + chlorine (ClCl) → O=C(Cl)CCl + chlorocyclopropane (ClC1CC1): ΔH -14.6 kcal/mol
  broken: C-C in O=C(Cl)CC1CC1 94.6, Cl-Cl in chlorine (ClCl) 57.8
  formed: C-Cl in O=C(Cl)CCl 75.3, C-Cl in chlorocyclopropane (ClC1CC1) 91.7

O=C(Cl)CCCO + methane (C) → 1-butanol (CCCCO) + O=CCl: ΔH 12.4 kcal/mol
  broken: C-C in O=C(Cl)CCCO 88.3, C-H in methane (C) 104.7
  formed: C-C in 1-butanol (CCCCO) 89.4, C-H in O=CCl 91.2